Vibrations of CC(=O)[C@@]1(N)C[C@H]1Cc1ccc(/C(O)=N/O)o1, C11H14N2O4, calculated (gas phase, harmonic):

Harmonic vibrations (cm^-1): 19, 46, 57, 72, 101, 112, 118, 187, 197, 209, 236, 267, 290, 318, 325, 346, 351, 362, 400, 432, 445, 461, 506, 533, 563, 619, 626, 647, 668, 713, 738, 790, 806, 818, 827, 870, 892, 916, 943, 957, 980, 984, 988, 1007, 1035, 1056, 1075, 1118, 1141, 1161, 1183, 1219, 1241, 1267, 1277, 1288, 1298, 1325, 1342, 1346, 1400, 1406, 1429, 1475, 1477, 1483, 1488, 1493, 1599, 1639, 1662, 1712, 1742, 3038, 3058, 3102, 3112, 3149, 3159, 3162, 3252, 3262, 3277, 3500, 3589, 3749, 3868
Zero-point energy: 155.0 kcal/mol
Entropy at 298.15 K (vibrations below 60 cm^-1 counted as 60): 543.1 J/(mol K)
Rotational constants (GHz): 0.702, 0.347, 0.270